**Calculated isomers of C9H10O (isolated molecules, 298.15 K, from a machine-learned potential, ±0.009 eV)**

isomer: enthalpy above the lowest of these (eV)
C#C/C=C/C(=O)CC1CC1: 0.000
C#C/C=C\C(=O)CC1CC1: 0.072